Distorted molecules, computed positions (bohr) and forces (hartree/bohr, ±0.00018). Atoms in the order of the SMILES, hydrogens last

## C=C[C@H](N/C=C/CC)S(C)(=O)=O

Energy above the relaxed shape: 0.0053 hartree

atom x y z Fx Fy Fz
C1 -4.010 -5.785 0.359 -0.0003 -0.0010 0.0006
C2 -4.169 -4.083 -1.482 -0.0010 0.0002 0.0002
C3 -2.457 -1.827 -1.675 -0.0369 0.0045 0.0549
N4 -0.866 -1.474 0.478 -0.0009 0.0003 0.0024
C5 1.430 -0.204 0.207 0.0001 0.0005 -0.0001
C6 2.490 1.312 1.928 -0.0003 -0.0004 -0.0005
C7 5.087 2.399 1.651 -0.0001 -0.0004 0.0000
C8 6.938 1.343 3.597 0.0001 -0.0006 0.0003
S9 -4.501 0.913 -2.186 -0.0008 0.0001 0.0017
C10 -2.402 3.361 -3.052 -0.0004 -0.0001 -0.0001
O11 -6.106 0.393 -4.311 -0.0002 -0.0001 -0.0005
O12 -5.579 1.550 0.223 -0.0001 0.0003 -0.0001
H13 -5.285 -7.378 0.408 0.0003 0.0003 -0.0001
H14 -2.599 -5.637 1.827 0.0000 0.0002 0.0000
H15 -5.579 -4.244 -2.953 0.0000 -0.0001 0.0001
H16 -1.393 -1.944 -3.246 0.0394 -0.0044 -0.0583
H17 -1.856 -0.994 2.041 0.0004 -0.0001 -0.0003
H18 2.409 -0.625 -1.545 0.0000 0.0000 0.0000
H19 1.474 1.712 3.666 0.0000 -0.0001 0.0000
H20 5.786 2.013 -0.252 0.0000 0.0000 0.0000
H21 5.004 4.453 1.848 0.0000 0.0002 0.0000
H22 8.798 2.202 3.398 -0.0001 0.0000 0.0001
H23 6.271 1.703 5.513 0.0001 0.0000 -0.0003
H24 7.136 -0.696 3.374 -0.0001 0.0006 0.0001
H25 -1.068 3.693 -1.529 0.0003 0.0000 0.0002
H26 -3.597 5.007 -3.353 0.0000 0.0000 0.0000
H27 -1.451 2.846 -4.796 0.0002 0.0000 -0.0003

Bond to hydrogen, length, relaxed length, force on H away from its neighbour:
C1–H13 2.041 2.041 -0.0004
C1–H14 2.042 2.042 0.0000
C2–H15 2.044 2.044 -0.0001
C3–H16 1.901 2.065 0.0705
N4–H17 1.911 1.911 -0.0005
C5–H18 2.051 2.051 0.0000
C6–H19 2.053 2.053 0.0000
C7–H20 2.064 2.064 0.0000
C7–H21 2.065 2.065 0.0002
C8–H22 2.058 2.058 -0.0001
C8–H23 2.060 2.060 -0.0003
C8–H24 2.061 2.061 -0.0006
C10–H25 2.052 2.052 0.0003
C10–H26 2.056 2.056 0.0000
C10–H27 2.052 2.052 0.0003

## N#CC[C@H]1CC[C@H]([C@H]2CO2)C1

Energy above the relaxed shape: 0.0532 hartree

atom x y z Fx Fy Fz
N1 -2.938 -5.867 -3.363 -0.1022 -0.0260 -0.1031
C2 -1.473 -5.444 -1.946 0.0941 0.0197 0.0997
C3 0.366 -5.058 0.071 -0.0404 -0.0048 0.0255
C4 1.066 -2.281 0.225 0.0033 -0.0162 -0.0197
C5 2.438 -1.322 -2.226 -0.0261 0.0274 0.0241
C6 2.259 1.565 -1.676 0.0027 0.0037 0.0150
C7 -0.451 1.975 -0.709 0.0104 -0.0250 0.0439
C8 -0.597 4.318 0.917 0.0280 -0.0212 0.0040
C9 -2.289 4.662 2.928 -0.0380 0.0004 0.0623
O10 0.366 4.026 3.695 -0.0390 0.0138 -0.0486
C11 -1.311 -0.614 0.613 0.1107 0.0709 0.0730
H12 1.870 -6.300 -0.347 0.0235 -0.0110 0.0005
H13 -0.622 -5.782 1.893 0.0191 0.0137 -0.0281
H14 2.459 -2.130 1.728 -0.0049 0.0079 0.0060
H15 1.277 -1.753 -3.887 0.0053 -0.0018 0.0011
H16 4.341 -2.017 -2.413 0.0052 -0.0037 -0.0019
H17 2.446 2.847 -3.249 0.0108 -0.0014 -0.0109
H18 3.600 2.237 -0.150 -0.0112 -0.0137 -0.0169
H19 -1.667 2.185 -2.231 -0.0233 0.0108 -0.0336
H20 0.130 5.973 0.010 0.0068 0.0087 -0.0009
H21 -3.679 3.091 3.450 0.0211 0.0231 -0.0104
H22 -3.036 6.600 3.561 0.0179 -0.0300 -0.0128
H23 -2.929 -1.261 -0.087 -0.0658 -0.0311 -0.0278
H24 -1.378 -0.149 2.782 -0.0081 -0.0144 -0.0405

Bond to hydrogen, length, relaxed length, force on H away from its neighbour:
C3–H12 1.995 2.059 0.0245
C3–H13 2.195 2.060 -0.0364
C4–H14 2.055 2.066 0.0016
C5–H15 2.072 2.067 -0.0035
C5–H16 2.035 2.058 0.0063
C6–H17 2.038 2.058 0.0085
C6–H18 2.140 2.065 -0.0234
C7–H19 1.959 2.066 0.0417
C8–H20 2.022 2.052 0.0100
C9–H21 2.162 2.046 -0.0329
C9–H22 2.171 2.044 -0.0367
C11–H23 1.878 2.062 0.0778
C11–H24 2.219 2.056 -0.0424

## CC(C)(C)CS(N)(=O)=O

Energy above the relaxed shape: 0.0229 hartree

atom x y z Fx Fy Fz
C1 2.719 -3.137 0.515 -0.0081 -0.0087 0.0159
C2 1.631 -0.494 0.051 -0.0410 -0.0264 -0.0291
C3 2.591 1.339 1.882 0.0156 0.0272 0.0246
C4 2.232 0.270 -2.625 0.0359 0.0080 -0.0262
C5 -1.299 -0.821 0.235 -0.0029 0.0056 0.0539
S6 -3.374 1.847 -0.196 0.0921 0.0170 -0.0368
N7 -5.999 0.690 0.407 -0.0828 -0.0289 -0.0593
O8 -2.800 3.670 1.702 -0.0034 0.0071 0.0061
O9 -3.144 2.500 -2.858 -0.0165 -0.0048 0.0257
H10 2.035 -4.604 -0.801 0.0010 0.0103 0.0018
H11 4.758 -3.045 0.370 0.0051 -0.0013 0.0001
H12 2.223 -3.804 2.450 0.0049 0.0050 -0.0114
H13 2.105 0.889 3.825 -0.0031 -0.0038 0.0021
H14 1.945 3.273 1.570 -0.0024 -0.0035 -0.0033
H15 4.638 1.403 1.809 0.0057 -0.0010 -0.0013
H16 4.373 0.224 -2.898 -0.0252 0.0045 0.0042
H17 1.516 -1.050 -4.065 -0.0025 0.0024 0.0083
H18 1.540 2.171 -3.139 0.0040 -0.0096 0.0052
H19 -1.790 -1.517 2.223 0.0065 0.0099 -0.0233
H20 -1.990 -2.234 -0.997 -0.0047 -0.0147 -0.0183
H21 -7.170 0.714 -1.274 0.0279 -0.0051 0.0396
H22 -6.934 1.481 1.807 -0.0062 0.0108 0.0214

Bond to hydrogen, length, relaxed length, force on H away from its neighbour:
C1–H10 2.086 2.062 -0.0087
C1–H11 2.046 2.060 0.0050
C1–H12 2.106 2.062 -0.0132
C3–H13 2.053 2.062 0.0036
C3–H14 2.063 2.054 -0.0020
C3–H15 2.049 2.061 0.0057
C4–H16 2.159 2.062 -0.0256
C4–H17 2.081 2.061 -0.0064
C4–H18 2.087 2.055 -0.0113
C5–H19 2.163 2.062 -0.0261
C5–H20 1.998 2.062 0.0233
N7–H21 2.049 1.908 -0.0485
N7–H22 1.860 1.909 0.0238

## COO[C@H]1CCC[C@@H](Br)C1

Energy above the relaxed shape: 0.0100 hartree

atom x y z Fx Fy Fz
C1 -4.822 2.576 3.864 -0.0207 -0.0029 -0.0029
O2 -3.595 0.222 3.700 0.0052 -0.0038 0.0022
O3 -3.424 -0.384 1.009 -0.0047 0.0041 0.0077
C4 -0.865 -1.030 0.559 -0.0088 0.0119 -0.0088
C5 -0.901 -2.072 -2.095 -0.0123 -0.0276 -0.0073
C6 1.792 -2.807 -2.887 -0.0269 -0.0012 -0.0158
C7 3.474 -0.591 -2.699 0.0416 0.0414 -0.0057
C8 3.466 0.580 0.019 0.0067 -0.0092 -0.0433
Br9 5.722 3.508 0.162 -0.0028 -0.0037 -0.0001
C10 0.833 1.290 0.691 -0.0076 0.0050 0.0025
H11 -6.732 2.410 2.956 0.0160 0.0057 0.0088
H12 -5.040 2.935 5.913 0.0017 -0.0017 -0.0118
H13 -3.721 4.064 2.957 -0.0009 0.0003 0.0012
H14 -0.308 -2.431 1.954 0.0032 -0.0043 0.0003
H15 -1.730 -0.660 -3.408 0.0064 -0.0065 0.0081
H16 -2.162 -3.796 -2.143 0.0122 0.0192 -0.0002
H17 2.452 -4.316 -1.720 0.0049 -0.0124 0.0097
H18 1.760 -3.508 -4.839 0.0009 0.0007 0.0047
H19 5.469 -1.054 -3.236 -0.0153 0.0010 0.0062
H20 2.927 0.926 -4.086 0.0006 -0.0126 0.0137
H21 4.292 -0.800 1.247 0.0030 -0.0045 0.0129
H22 0.125 2.755 -0.628 0.0030 -0.0073 0.0074
H23 0.844 2.001 2.587 -0.0055 0.0085 0.0105

Bond to hydrogen, length, relaxed length, force on H away from its neighbour:
C1–H11 2.121 2.058 -0.0186
C1–H12 2.092 2.058 -0.0120
C1–H13 2.061 2.060 -0.0008
C4–H14 2.054 2.068 0.0040
C5–H15 2.099 2.066 -0.0120
C5–H16 2.136 2.058 -0.0227
C6–H17 2.019 2.066 0.0165
C6–H18 2.074 2.059 -0.0047
C7–H19 2.117 2.058 -0.0162
C7–H20 2.127 2.065 -0.0181
C8–H21 2.024 2.059 0.0121
C10–H22 2.095 2.064 -0.0108
C10–H23 2.025 2.056 0.0128

## CC(=O)c1ccncn1

Energy above the relaxed shape: 0.2159 hartree

atom x y z Fx Fy Fz
C1 3.916 2.112 1.078 0.0688 0.0610 -0.2530
C2 2.801 -0.017 -0.678 -0.1269 0.2317 0.2278
O3 3.757 -1.349 -1.871 0.1539 -0.1995 -0.1911
C4 0.031 -0.063 -0.165 0.0649 -0.2171 -0.1721
C5 -1.141 -2.434 -1.368 0.0389 0.0430 -0.0838
C6 -3.746 -2.292 -1.428 0.0701 -0.1716 -0.0713
N7 -4.884 -1.016 0.074 -0.1173 0.1654 0.1277
C8 -3.766 0.842 1.370 0.0980 -0.1199 -0.0793
N9 -1.132 0.990 1.380 -0.1311 0.1537 0.1396
H10 3.486 1.780 2.734 -0.0394 -0.0201 0.1676
H11 2.986 4.009 0.048 0.0226 -0.0463 0.0409
H12 6.027 2.169 0.453 -0.0345 0.0015 0.0263
H13 -0.118 -3.460 -3.120 -0.0198 0.0195 0.0541
H14 -4.933 -4.008 -2.019 0.0217 0.0245 -0.0137
H15 -4.472 1.999 2.551 -0.0699 0.0743 0.0802

Bond to hydrogen, length, relaxed length, force on H away from its neighbour:
C1–H10 1.743 2.057 0.1728
C1–H11 2.350 2.059 -0.0642
C1–H12 2.202 2.049 -0.0405
C5–H13 2.273 2.039 -0.0594
C6–H14 2.169 2.044 -0.0275
C8–H15 1.798 2.043 0.1280

## O=C1[C@H](c2cccs2)CC[C@H]1[C@@H]1CO1

Energy above the relaxed shape: 0.4216 hartree

atom x y z Fx Fy Fz
O1 -0.682 3.639 -2.127 -0.0021 -0.1026 0.0963
C2 -0.726 1.686 -0.383 0.0660 0.1532 -0.1137
C3 1.796 0.844 0.892 -0.2110 -0.2959 -0.1349
C4 2.874 -0.599 -1.241 0.0984 -0.0874 0.0201
C5 3.922 -0.347 -3.519 -0.1051 0.1128 -0.0635
C6 5.201 -1.873 -5.159 0.0725 -0.0836 0.1026
C7 6.544 -3.695 -3.647 -0.2721 0.2808 0.0898
S8 4.926 -3.718 -0.482 0.0100 0.0203 -0.0217
C9 0.701 -1.166 2.800 -0.1085 0.0984 0.0141
C10 -2.066 -1.983 1.340 0.0267 0.0517 0.1670
C11 -2.912 0.278 0.042 -0.0622 -0.0262 0.0795
C12 -4.821 1.611 2.023 0.0838 0.0180 -0.0163
C13 -4.948 4.241 1.618 -0.0458 0.0836 0.0833
O14 -3.349 3.248 4.070 -0.0341 -0.0180 -0.0792
H15 2.504 2.118 1.540 0.1654 0.2641 0.1308
H16 2.786 1.233 -4.433 0.0219 -0.0048 0.0006
H17 5.831 -1.950 -6.947 0.0038 0.0236 -0.0669
H18 7.485 -4.968 -3.880 0.1962 -0.2598 -0.0590
H19 -0.194 0.102 4.534 0.0268 -0.0263 -0.0415
H20 1.724 -2.474 3.787 0.0334 -0.0410 0.0060
H21 -3.204 -3.173 2.874 0.0006 0.0511 -0.0123
H22 -1.680 -3.561 0.710 0.0475 -0.1441 -0.1159
H23 -3.986 -0.292 -1.471 -0.0236 0.0027 -0.0459
H24 -6.125 0.350 2.822 -0.0210 -0.0080 0.0063
H25 -3.962 5.519 0.173 -0.0107 -0.0336 0.0227
H26 -6.653 5.326 2.849 0.0434 -0.0290 -0.0482

Bond to hydrogen, length, relaxed length, force on H away from its neighbour:
C3–H15 1.595 2.060 0.3375
C5–H16 2.150 2.040 -0.0154
C6–H17 1.897 2.039 0.0633
C7–H18 1.600 2.034 0.3307
C9–H19 2.327 2.059 -0.0556
C9–H20 1.932 2.057 0.0485
C10–H21 2.250 2.058 -0.0357
C10–H22 1.742 2.062 0.1829
C11–H23 1.941 2.061 0.0480
C12–H24 1.982 2.052 0.0214
C13–H25 2.166 2.042 -0.0398
C13–H26 2.366 2.046 -0.0696

## CC(=O)N[C@H](O)/C=C/C(N)=O

Energy above the relaxed shape: 0.0674 hartree

atom x y z Fx Fy Fz
C1 -1.834 -6.873 -1.717 0.0479 0.0416 0.0225
C2 -1.925 -4.764 0.338 0.0779 -0.0065 -0.1321
O3 -3.274 -4.725 2.039 -0.0705 -0.0016 0.0933
N4 -0.243 -2.820 -0.183 -0.1015 -0.0130 0.2088
C5 -0.593 -0.606 1.560 0.0404 0.0159 -0.0269
O6 -2.969 0.563 1.395 0.0034 -0.0132 0.0020
C7 1.548 1.375 0.838 -0.0280 -0.1252 0.0388
C8 0.915 3.628 0.416 0.0068 0.0953 -0.0351
C9 2.996 5.446 -0.346 -0.0256 -0.0305 0.0225
N10 2.252 7.751 -0.887 0.0872 0.0362 -0.0236
O11 5.162 4.804 -0.351 0.0372 -0.0092 -0.0042
H12 -0.239 -6.477 -2.995 -0.0122 0.0018 -0.0020
H13 -3.558 -7.019 -2.625 -0.0326 -0.0063 -0.0175
H14 -1.251 -8.503 -0.769 -0.0018 -0.0321 0.0141
H15 0.480 -2.416 -1.599 0.0792 0.0313 -0.1724
H16 -0.140 -1.234 3.456 -0.0068 -0.0039 0.0043
H17 -4.162 -0.683 2.007 0.0028 0.0038 -0.0011
H18 3.391 0.501 0.976 0.0045 0.0121 -0.0061
H19 -1.009 4.248 0.339 -0.0075 0.0000 0.0030
H20 0.624 8.362 -0.791 -0.0925 0.0229 0.0075
H21 3.571 9.118 -1.305 -0.0082 -0.0196 0.0042

Bond to hydrogen, length, relaxed length, force on H away from its neighbour:
C1–H12 2.082 2.054 -0.0078
C1–H13 1.954 2.055 0.0374
C1–H14 1.974 2.056 0.0328
N4–H15 1.640 1.900 0.1914
C5–H16 2.048 2.067 0.0037
O6–H17 1.830 1.824 -0.0048
C7–H18 2.044 2.048 -0.0015
C8–H19 2.023 2.044 0.0070
N10–H20 1.742 1.893 0.0949
N10–H21 1.945 1.895 -0.0202

## C#CC[C@H](F)c1ccncc1

Energy above the relaxed shape: 0.0546 hartree

atom x y z Fx Fy Fz
C1 -0.824 -5.934 1.253 0.0511 0.0498 -0.0670
C2 0.431 -4.639 -0.352 -0.0689 -0.0703 0.0990
C3 1.902 -2.978 -1.873 0.0448 0.0009 -0.0078
C4 0.459 -0.724 -2.781 0.0053 0.0169 -0.0063
F5 2.059 0.459 -4.622 -0.0239 -0.0096 0.0179
C6 -0.179 1.064 -0.669 0.0219 0.0297 -0.0002
C7 -2.406 0.817 0.609 0.0262 0.0725 0.0504
C8 -3.019 2.531 2.626 0.0963 0.0186 -0.0390
N9 -1.300 4.345 3.257 0.0027 0.0146 0.0075
C10 1.000 4.731 2.008 -0.1334 -0.1363 -0.0364
C11 1.476 3.088 0.016 0.0198 0.0006 -0.0133
H12 -1.835 -7.191 2.515 0.0066 0.0094 -0.0100
H13 3.701 -2.301 -0.865 -0.0264 -0.0113 -0.0123
H14 2.503 -4.082 -3.531 0.0019 0.0069 0.0018
H15 -1.343 -1.326 -3.593 0.0070 0.0023 -0.0112
H16 -3.667 -0.515 0.316 -0.0564 -0.0676 -0.0245
H17 -4.656 2.523 3.715 -0.0262 -0.0046 0.0131
H18 2.101 6.121 2.412 0.0635 0.0869 0.0339
H19 3.208 3.463 -1.091 -0.0118 -0.0093 0.0043

Bond to hydrogen, length, relaxed length, force on H away from its neighbour:
C1–H12 2.048 2.006 -0.0152
C3–H13 2.170 2.061 -0.0311
C3–H14 2.081 2.060 -0.0045
C4–H15 2.066 2.061 -0.0024
C7–H16 1.857 2.043 0.0906
C8–H17 1.966 2.046 0.0291
C10–H18 1.819 2.046 0.1124
C11–H19 2.089 2.040 -0.0137